# Computed conformers (gas phase, atoms numbered as in the SMILES, hydrogens last, ±0.004 eV)

## C#Cc1cc(Cc2nc(F)n[nH]2)cc([N+](=O)[O-])c1

conformer: shape, relative energy (eV)
- 1: C4-C5-C6-C7 -56°; C5-C6-C7-N8 81°; C13-C14-N15-O16 -2°, 0.000
- 2: C4-C5-C6-C7 60°; C5-C6-C7-N8 -78°; C13-C14-N15-O16 -2°, 0.001
- 3: C4-C5-C6-C7 87°; C5-C6-C7-N8 178°; C13-C14-N15-O16 -1°, 0.002
- 4: C4-C5-C6-C7 -129°; C5-C6-C7-N8 -80°; C13-C14-N15-O16 -1°, 0.026
- 5: C4-C5-C6-C7 116°; C5-C6-C7-N8 73°; C13-C14-N15-O16 -179°, 0.029

## C#Cc1cc(F)c(CC)c(C(=O)N(C)C=C)c1C(=C)S(N)(=O)=O

- 1: C5-C7-C8-C9 -85°; C7-C10-C11-O12 -92°; C10-C11-N13-C14 1°; C11-N13-C15-C16 179°; C10-C17-C18-C19 84°; hydrogen bond N21-H···O12 2.09 Å, 0.000
- 2: C5-C7-C8-C9 -83°; C7-C10-C11-O12 -73°; C10-C11-N13-C14 174°; C11-N13-C15-C16 178°; C10-C17-C18-C19 104°; hydrogen bond N21-H···O12 2.17 Å, 0.042
- 3: C5-C7-C8-C9 77°; C7-C10-C11-O12 -91°; C10-C11-N13-C14 178°; C11-N13-C15-C16 175°; C10-C17-C18-C19 82°; hydrogen bond N21-H···O12 2.10 Å, 0.058
- 4: C5-C7-C8-C9 85°; C7-C10-C11-O12 82°; C10-C11-N13-C14 -176°; C11-N13-C15-C16 176°; C10-C17-C18-C19 67°, 0.068

## C#Cc1cc(F)c(OCC)nc1CSc1nn[nH]c1S

- 1: C5-C7-O8-C9 -178°; C7-O8-C9-C10 78°; N11-C12-C13-S14 -77°; C12-C13-S14-C15 -67°; C13-S14-C15-N16 -86°, 0.000
- 2: C5-C7-O8-C9 -180°; C7-O8-C9-C10 82°; N11-C12-C13-S14 77°; C12-C13-S14-C15 67°; C13-S14-C15-N16 86°, 0.014
- 3: C5-C7-O8-C9 179°; C7-O8-C9-C10 178°; N11-C12-C13-S14 -93°; C12-C13-S14-C15 61°; C13-S14-C15-N16 79°, 0.047
- 4: C5-C7-O8-C9 176°; C7-O8-C9-C10 -177°; N11-C12-C13-S14 94°; C12-C13-S14-C15 -59°; C13-S14-C15-N16 92°, 0.082

## C#Cc1cc(F)c(OCCc2ccc3cc(Br)ccc3c2)nn1

- 1: C5-C7-O8-C9 160°; C7-O8-C9-C10 -90°; O8-C9-C10-C11 61°; C9-C10-C11-C12 80°, 0.000
- 2: C5-C7-O8-C9 180°; C7-O8-C9-C10 81°; O8-C9-C10-C11 -176°; C9-C10-C11-C12 76°, 0.051
- 3: C5-C7-O8-C9 -180°; C7-O8-C9-C10 -80°; O8-C9-C10-C11 -180°; C9-C10-C11-C12 87°, 0.060
- 4: C5-C7-O8-C9 -178°; C7-O8-C9-C10 176°; O8-C9-C10-C11 -65°; C9-C10-C11-C12 84°, 0.065
- 5: C5-C7-O8-C9 178°; C7-O8-C9-C10 -177°; O8-C9-C10-C11 66°; C9-C10-C11-C12 88°, 0.065

## C#Cc1cc(F)cc(P(C)C)c1

- 1: C7-C8-P9-C10 11°, 0.000
- 2: C7-C8-P9-C10 129°, 0.001
- 3: C7-C8-P9-C10 50°, 0.001

## C#Cc1cc(F)cc2c1[C@@H](OC)C[C@@H](C)CC2

- 1: C9-C10-O11-C12 -66°, 0.000
- 2: C9-C10-O11-C12 -159°, 0.085
- 3: C9-C10-O11-C12 -150°, 0.121
- 4: C9-C10-O11-C12 59°, 0.157
- 5: C9-C10-O11-C12 -71°, 0.291